## Computed acidities (gas phase, 298.15 K, machine-learned potential, ±0.5 kcal/mol)

### CN(C)C1CCN(Cc2ccccc2)C(=O)C1

ion formed,atom,deprotonation enthalpy (kcal/mol)
CN(C)C1[CH-]C(=O)N(Cc2ccccc2)CC1,C,367.8

### CN(C)C1CCN(F)C(=O)C1

ion formed,atom,deprotonation enthalpy (kcal/mol)
CN(C)C1[CH-]C(=O)N(F)CC1,C,360.7

### CN(C)C1CCN(N(C)C)C(=O)C1

ion formed,atom,deprotonation enthalpy (kcal/mol)
CN(C)C1[CH-]C(=O)N(N(C)C)CC1,C,369.0

### CN(C)C1CCN(O)C(=O)C1

ion formed,atom,deprotonation enthalpy (kcal/mol)
CN(C)C1CCN([O-])C(=O)C1,O,361.5
CN(C)C1[CH-]C(=O)N(O)CC1,C,363.0